Calculated conformers (gas phase, atoms numbered as in the SMILES, hydrogens last, machine-learned potential, ±0.1 kcal/mol):

CCOc1nonc1[C@@H](N)O:

conformer,shape,ΔE (kcal/mol)
1,C1-C2-O3-C4 -179°; C2-O3-C4-N5 -1°; N7-C8-C9-N10 138°; C8-C9-N10-H18 61°; C8-C9-O11-H20 64°,0.00
2,C1-C2-O3-C4 179°; C2-O3-C4-N5 1°; N7-C8-C9-N10 -102°; C8-C9-N10-H18 63°; C8-C9-O11-H20 -35°,0.15
3,C1-C2-O3-C4 -78°; C2-O3-C4-N5 -3°; N7-C8-C9-N10 138°; C8-C9-N10-H18 -179°; C8-C9-O11-H20 63°,0.53
4,C1-C2-O3-C4 178°; C2-O3-C4-N5 0°; N7-C8-C9-N10 103°; C8-C9-N10-H18 -174°; C8-C9-O11-H20 -65°,0.55
5,C1-C2-O3-C4 77°; C2-O3-C4-N5 5°; N7-C8-C9-N10 126°; C8-C9-N10-H18 44°; C8-C9-O11-H20 -163°,1.06

CCOc1nsc(C(=O)OC[C@@H](OC)P(C)C)n1:

conformer,shape,ΔE (kcal/mol)
1,C1-C2-O3-C4 80°; C2-O3-C4-N5 -174°; S6-C7-C8-O9 4°; C7-C8-O10-C11 -172°; C8-O10-C11-C12 98°,0.00
2,C1-C2-O3-C4 -178°; C2-O3-C4-N5 0°; S6-C7-C8-O9 0°; C7-C8-O10-C11 179°; C8-O10-C11-C12 -180°,0.85
3,C1-C2-O3-C4 -179°; C2-O3-C4-N5 179°; S6-C7-C8-O9 -3°; C7-C8-O10-C11 180°; C8-O10-C11-C12 169°,1.12
4,C1-C2-O3-C4 -180°; C2-O3-C4-N5 179°; S6-C7-C8-O9 -4°; C7-C8-O10-C11 179°; C8-O10-C11-C12 -178°,1.13
5,C1-C2-O3-C4 -180°; C2-O3-C4-N5 0°; S6-C7-C8-O9 -179°; C7-C8-O10-C11 -178°; C8-O10-C11-C12 81°,1.39

CCOc1nsc2c1CCC2:

conformer,shape,ΔE (kcal/mol)
1,C1-C2-O3-C4 180°; C2-O3-C4-N5 0°,0.00
2,C1-C2-O3-C4 81°; C2-O3-C4-N5 2°,0.40
3,C1-C2-O3-C4 -180°; C2-O3-C4-N5 -172°,5.24
4,C1-C2-O3-C4 73°; C2-O3-C4-N5 -165°,5.51